Electron affinities of radicals (computed, isolated molecules, 298.15 K, ±0.03 eV)

radical	anion	electron affinity (eV)
CC(C)(C)[C](O)C(=O)OCc1ccccc1	CC(C)(C)[C-](O)C(=O)OCc1ccccc1	1.292
CC(C)(C)COC(=O)[C](O)Br	CC(C)(C)COC(=O)[C-](O)Br	1.593
CC(C)(C)COC(=O)[C](O)C(F)(F)F	CC(C)(C)COC(=O)[C-](O)C(F)(F)F	2.086
CC(C)(C)COC(=O)[C](O)C(=O)O	CC(C)(C)COC(=O)[C-](O)C(=O)O	2.376
CC(C)(C)C([O])C(=O)OCc1ccccc1	CC(C)(C)C([O-])C(=O)OCc1ccccc1	2.642
CC(C)(C)COC(=O)C([O])C(F)(F)F	CC(C)(C)COC(=O)C([O-])C(F)(F)F	3.211
CC(C)(C)COC(=O)C(O)C([O])=O	CC(C)(C)COC(=O)C(O)C(=O)[O-]	4.295